Calculated torsional energies (gas phase, the rest relaxed at each angle, atoms numbered as in the SMILES, hydrogens last, ±0.1 kcal/mol)

**C=CCc1ccn[nH]1**

| C1-C2-C3-C4 angle (degrees) | energy (kcal/mol) |
| --- | --- |
| 0 | 0.5 |
| 15 | 0.6 |
| 30 | 1.3 |
| 45 | 2.1 |
| 60 | 2.5 |
| 75 | 1.8 |
| 90 | 0.7 |
| 105 | 0.1 |
| 120 | 0.0 |
| 135 | 0.5 |
| 150 | 1.3 |
| 165 | 2.3 |
| 180 | 2.9 |
| 195 | 2.3 |
| 210 | 1.3 |
| 225 | 0.5 |
| 240 | 0.0 |
| 255 | 0.1 |
| 270 | 0.7 |
| 285 | 1.8 |
| 300 | 2.5 |
| 315 | 2.1 |
| 330 | 1.3 |
| 345 | 0.6 |

**N#CCC1=CC1**

| C2-C3-C4-C5 angle (degrees) | energy (kcal/mol) |
| --- | --- |
| 0 | 0.0 |
| 15 | 0.2 |
| 30 | 0.6 |
| 45 | 1.4 |
| 60 | 2.0 |
| 75 | 1.8 |
| 90 | 1.3 |
| 105 | 0.9 |
| 120 | 0.7 |
| 135 | 0.7 |
| 150 | 0.9 |
| 165 | 1.4 |
| 180 | 1.7 |
| 195 | 1.4 |
| 210 | 0.9 |
| 225 | 0.7 |
| 240 | 0.7 |
| 255 | 0.9 |
| 270 | 1.3 |
| 285 | 1.8 |
| 300 | 2.0 |
| 315 | 1.4 |
| 330 | 0.6 |
| 345 | 0.2 |

**CS(=O)(=O)[C@@H]1C(=O)NC(=O)[C@@H]1CCl**

| C9-C11-C12-Cl13 angle (degrees) | energy (kcal/mol) |
| --- | --- |
| 0 | 7.2 |
| 15 | 6.9 |
| 30 | 5.5 |
| 45 | 4.4 |
| 60 | 2.2 |
| 75 | 1.2 |
| 90 | 1.6 |
| 105 | 2.3 |
| 120 | 2.4 |
| 135 | 1.5 |
| 150 | 0.3 |
| 165 | 0.0 |
| 180 | 1.3 |
| 195 | 4.7 |
| 210 | 7.6 |
| 225 | 10.6 |
| 240 | 12.9 |
| 255 | 12.6 |
| 270 | 8.2 |
| 285 | 4.9 |
| 300 | 2.7 |
| 315 | 2.1 |
| 330 | 3.5 |
| 345 | 5.8 |

**C#C/C=C/O[Si](C)(C)C**

| C3-C4-O5-Si6 angle (degrees) | energy (kcal/mol) |
| --- | --- |
| 0 | 0.2 |
| 15 | 0.3 |
| 30 | 0.6 |
| 45 | 0.9 |
| 60 | 1.1 |
| 75 | 1.1 |
| 90 | 1.0 |
| 105 | 0.9 |
| 120 | 0.7 |
| 135 | 0.5 |
| 150 | 0.2 |
| 165 | 0.1 |
| 180 | 0.0 |
| 195 | 0.1 |
| 210 | 0.2 |
| 225 | 0.5 |
| 240 | 0.7 |
| 255 | 0.9 |
| 270 | 1.0 |
| 285 | 1.1 |
| 300 | 1.1 |
| 315 | 0.9 |
| 330 | 0.6 |
| 345 | 0.3 |

**NCC(=O)F**

| N1-C2-C3-O4 angle (degrees) | energy (kcal/mol) |
| --- | --- |
| 0 | 0.3 |
| 15 | 0.0 |
| 30 | 0.4 |
| 45 | 1.4 |
| 60 | 2.3 |
| 75 | 2.7 |
| 90 | 2.7 |
| 105 | 2.3 |
| 120 | 1.7 |
| 135 | 1.4 |
| 150 | 1.5 |
| 165 | 1.8 |
| 180 | 2.3 |
| 195 | 1.8 |
| 210 | 1.5 |
| 225 | 1.4 |
| 240 | 1.7 |
| 255 | 2.3 |
| 270 | 2.7 |
| 285 | 2.7 |
| 300 | 2.3 |
| 315 | 1.4 |
| 330 | 0.4 |
| 345 | 0.0 |